**Conformers of Cc1ccc(C=O)c(/N=C/[C@H]2[C@@H](F)CN[C@H]3OCC[C@@]32F)n1, computed (gas phase, atoms numbered as in the SMILES, hydrogens last, ±0.4 kJ/mol)**

conformer,shape,energy above the lowest (kJ/mol)
1,C4-C5-C6-O7 2°; C5-C8-N9-C10 147°; N9-C10-C11-C12 113°; C10 on C11 equatorial; F13 on C12 axial; O17 on C16 equatorial; C19 on C20 equatorial; F21 on C20 axial,0.00
2,C4-C5-C6-O7 -4°; C5-C8-N9-C10 -151°; N9-C10-C11-C12 126°; C10 on C11 equatorial; F13 on C12 axial; O17 on C16 equatorial; C19 on C20 equatorial; F21 on C20 axial,0.69
3,C4-C5-C6-O7 -4°; C5-C8-N9-C10 -158°; N9-C10-C11-C12 114°; C10 on C11 equatorial; F13 on C12 axial; O17 on C16 equatorial; C19 on C20 equatorial; F21 on C20 axial,1.85
4,C4-C5-C6-O7 3°; C5-C8-N9-C10 -153°; N9-C10-C11-C12 -145°; C10 on C11 equatorial; F13 on C12 axial; O17 on C16 equatorial; C19 on C20 equatorial; F21 on C20 axial,5.01
5,C4-C5-C6-O7 -165°; C5-C8-N9-C10 -128°; N9-C10-C11-C12 132°; C10 on C11 equatorial; F13 on C12 axial; O17 on C16 equatorial; C19 on C20 equatorial; F21 on C20 axial,10.72